Bond strengths of CN(C)c1ccccc1Br (calculated, gas phase, 298.15 K, machine-learned potential, ±0.5 kcal/mol)

{"bond": "C-H", "radicals_formed": "CN(C)c1cc[c]cc1Br + [H]", "bond_dissociation_enthalpy_kcal_per_mol": 113.4}
{"bond": "C-H", "radicals_formed": "CN(C)c1ccc[c]c1Br + [H]", "bond_dissociation_enthalpy_kcal_per_mol": 113.3}
{"bond": "C-H", "radicals_formed": "CN(C)c1c[c]ccc1Br + [H]", "bond_dissociation_enthalpy_kcal_per_mol": 112.6}
{"bond": "C-H", "radicals_formed": "CN(C)c1[c]cccc1Br + [H]", "bond_dissociation_enthalpy_kcal_per_mol": 111.9}
{"bond": "C-N", "radicals_formed": "C[N]C + Brc1[c]cccc1", "bond_dissociation_enthalpy_kcal_per_mol": 93.8}
{"bond": "C-H", "radicals_formed": "[CH2]N(C)c1ccccc1Br + [H]", "bond_dissociation_enthalpy_kcal_per_mol": 92.8}
{"bond": "C-Br", "radicals_formed": "CN(C)c1[c]cccc1 + [Br]", "bond_dissociation_enthalpy_kcal_per_mol": 78.8}
{"bond": "C-N", "radicals_formed": "[CH3] + C[N]c1ccccc1Br", "bond_dissociation_enthalpy_kcal_per_mol": 69.3}